## Conformers, computed (gas phase, atoms numbered as in the SMILES, hydrogens last, ±0.004 eV)

### N[C@H]1[C@@H]2CCS[C@H]2[C@H]1SCc1nnn(C=O)n1

conformer,shape,ΔE (eV)
1,H18-N1-C2-C3 -174°; C7-C8-S9-C10 -69°; C8-S9-C10-C11 -72°; S9-C10-C11-N12 76°; N13-N14-C15-O16 179°,0.000
2,H18-N1-C2-C3 81°; C7-C8-S9-C10 -178°; C8-S9-C10-C11 77°; S9-C10-C11-N12 91°; N13-N14-C15-O16 -180°,0.018
3,H18-N1-C2-C3 -61°; C7-C8-S9-C10 -175°; C8-S9-C10-C11 72°; S9-C10-C11-N12 86°; N13-N14-C15-O16 -179°,0.034
4,H18-N1-C2-C3 -167°; C7-C8-S9-C10 -94°; C8-S9-C10-C11 64°; S9-C10-C11-N12 90°; N13-N14-C15-O16 180°,0.040
5,H18-N1-C2-C3 174°; C7-C8-S9-C10 -160°; C8-S9-C10-C11 -64°; S9-C10-C11-N12 90°; N13-N14-C15-O16 -1°,0.045

### Oc1cc(C(F)F)ccn1

conformer,shape,ΔE (eV)
1,H11-O1-C2-C3 180°; C3-C4-C5-F6 156°,0.000
2,H11-O1-C2-C3 -1°; C3-C4-C5-F6 145°,0.209

15
Oc1cc(C(F)F)ccn1 conformer 1, 0.000 eV
O 1.9986 0.5392 -2.1381
C 1.3389 0.3477 -0.9801
C -0.0223 0.0430 -1.0423
C -0.6824 -0.1553 0.1546
C -2.1574 -0.4399 0.1516
F -2.5164 -1.1061 1.2764
F -2.4867 -1.2196 -0.9083
C 0.0183 -0.0412 1.3556
C 1.3657 0.2633 1.2904
N 2.0276 0.4587 0.1420
H 2.9112 0.7363 -1.8985
H -0.5183 -0.0439 -1.9965
H -2.7622 0.4650 0.0959
H -0.4687 -0.2010 2.3043
H 1.9542 0.3539 2.1930

15
Oc1cc(C(F)F)ccn1 conformer 2, 0.209 eV
O 0.4341 0.6140 2.9334
C 0.5074 0.5175 1.5871
C -0.4293 -0.2200 0.8549
C -0.2847 -0.2624 -0.5190
C -1.2300 -1.0747 -1.3564
F -1.4527 -0.4616 -2.5450
F -2.4281 -1.2069 -0.7335
C 0.7757 0.4157 -1.1140
C 1.6390 1.1127 -0.2855
N 1.5191 1.1691 1.0449
H -0.3317 0.1256 3.2433
H -1.2491 -0.7278 1.3428
H -0.8554 -2.0765 -1.5662
H 0.9133 0.4142 -2.1840
H 2.4725 1.6613 -0.7027

### O=C(O)Cc1nccc(Cc2ccccc2)n1

conformer,shape,ΔE (eV)
1,O1-C2-O3-H18 176°; O1-C2-C4-C5 -146°; C2-C4-C5-N6 134°; C8-C9-C10-C11 -121°; C9-C10-C11-C12 -96°; hydrogen bond O3-H···N17 1.82 Å,0.000
2,O1-C2-O3-H18 176°; O1-C2-C4-C5 -152°; C2-C4-C5-N6 -37°; C8-C9-C10-C11 -97°; C9-C10-C11-C12 -76°; hydrogen bond O3-H···N6 1.78 Å,0.005
3,O1-C2-O3-H18 175°; O1-C2-C4-C5 -148°; C2-C4-C5-N6 -41°; C8-C9-C10-C11 61°; C9-C10-C11-C12 -117°; hydrogen bond O3-H···N6 1.80 Å,0.008
4,O1-C2-O3-H18 175°; O1-C2-C4-C5 -147°; C2-C4-C5-N6 -41°; C8-C9-C10-C11 -63°; C9-C10-C11-C12 -68°; hydrogen bond O3-H···N6 1.80 Å,0.008
5,O1-C2-O3-H18 -175°; O1-C2-C4-C5 144°; C2-C4-C5-N6 -136°; C8-C9-C10-C11 57°; C9-C10-C11-C12 -111°; hydrogen bond O3-H···N17 1.81 Å,0.010

### CC(=O)O/C=C/C=C/C(C)C

conformer,shape,ΔE (eV)
1,C1-C2-O4-C5 -179°; C2-O4-C5-C6 -179°; C5-C6-C7-C8 -180°; C7-C8-C9-C10 -119°,0.000
2,C1-C2-O4-C5 179°; C2-O4-C5-C6 179°; C5-C6-C7-C8 179°; C7-C8-C9-C10 -3°,0.012
3,C1-C2-O4-C5 179°; C2-O4-C5-C6 -179°; C5-C6-C7-C8 36°; C7-C8-C9-C10 -119°,0.125
4,C1-C2-O4-C5 -180°; C2-O4-C5-C6 3°; C5-C6-C7-C8 180°; C7-C8-C9-C10 119°,0.145

### CC(=O)O/C=C/C=C\C(C)C

conformer,shape,ΔE (eV)
1,C1-C2-O4-C5 180°; C2-O4-C5-C6 -180°; C5-C6-C7-C8 179°; C7-C8-C9-C10 119°,0.000
2,C1-C2-O4-C5 -180°; C2-O4-C5-C6 179°; C5-C6-C7-C8 -40°; C7-C8-C9-C10 -132°,0.118
3,C1-C2-O4-C5 -180°; C2-O4-C5-C6 -179°; C5-C6-C7-C8 -180°; C7-C8-C9-C10 -63°,0.129
4,C1-C2-O4-C5 180°; C2-O4-C5-C6 -1°; C5-C6-C7-C8 -179°; C7-C8-C9-C10 119°,0.135
5,C1-C2-O4-C5 179°; C2-O4-C5-C6 178°; C5-C6-C7-C8 179°; C7-C8-C9-C10 -120°,0.144

### CC(=O)O/C=C\C=C\C(C)C

conformer,shape,ΔE (eV)
1,C1-C2-O4-C5 -180°; C2-O4-C5-C6 -180°; C5-C6-C7-C8 180°; C7-C8-C9-C10 -119°,0.000
2,C1-C2-O4-C5 -179°; C2-O4-C5-C6 -177°; C5-C6-C7-C8 -180°; C7-C8-C9-C10 -1°,0.010